Electron affinities of radicals, computed (gas phase, 298.15 K, ±0.7 kcal/mol)

radical	anion	electron affinity (kcal/mol)
[CH2]C(=O)ON1CC(N)CC1=O	[CH2-]C(=O)ON1CC(N)CC1=O	56.3
CC(=O)ON1CC([NH])CC1=O	CC(=O)ON1CC([NH-])CC1=O	37.6
CC(=O)ON1CC(N)[CH]C1=O	CC(=O)ON1CC(N)[CH-]C1=O	56.5
[CH2]C(=O)Nc1ccc2ccc(NC(C)=O)nc2c1	[CH2-]C(=O)Nc1ccc2ccc(NC(C)=O)nc2c1	51.1
CC(=O)[N]c1ccc2ccc(NC(C)=O)nc2c1	CC(=O)[N-]c1ccc2ccc(NC(C)=O)nc2c1	67.4
CC(=O)[N]c1ccc2ccc(NC(C)=O)cc2n1	CC(=O)[N-]c1ccc2ccc(NC(C)=O)cc2n1	72.4
[CH2]C(=O)Nc1ccc2ccc(NC(C)=O)cc2n1	[CH2-]C(=O)Nc1ccc2ccc(NC(C)=O)cc2n1	52.2